Conformers, computed (isolated molecules, atoms numbered as in the SMILES, hydrogens last, machine-learned potential, ±0.4 kJ/mol):

CN1C[C@H]2SC[C@@H]3CCNC[C@@]32C1:

{"conformer": "1", "shape": "C6 on C7 axial; C13 on C12 axial; C4 on C12 equatorial", "energy_above_the_lowest_kj_per_mol": 0.0}
{"conformer": "2", "shape": "C6 on C7 equatorial; C13 on C12 equatorial; C4 on C12 axial", "energy_above_the_lowest_kj_per_mol": 0.5}
{"conformer": "3", "shape": "differs in other angles", "energy_above_the_lowest_kj_per_mol": 19.2}
{"conformer": "4", "shape": "differs in other angles", "energy_above_the_lowest_kj_per_mol": 24.9}
{"conformer": "5", "shape": "differs in other angles", "energy_above_the_lowest_kj_per_mol": 28.1}

COC/C=C(/O)CCCl:

{"conformer": "1", "shape": "C1-O2-C3-C4 72°; O2-C3-C4-C5 -117°; C4-C5-O6-H16 3°; C4-C5-C7-C8 -109°; C5-C7-C8-Cl9 69°", "energy_above_the_lowest_kj_per_mol": 0.0}
{"conformer": "2", "shape": "C1-O2-C3-C4 -179°; O2-C3-C4-C5 70°; C4-C5-O6-H16 0°; C4-C5-C7-C8 -99°; C5-C7-C8-Cl9 -179°", "energy_above_the_lowest_kj_per_mol": 0.1}
{"conformer": "3", "shape": "C1-O2-C3-C4 -69°; O2-C3-C4-C5 127°; C4-C5-O6-H16 3°; C4-C5-C7-C8 -126°; C5-C7-C8-Cl9 66°", "energy_above_the_lowest_kj_per_mol": 0.2}
{"conformer": "4", "shape": "C1-O2-C3-C4 -176°; O2-C3-C4-C5 -112°; C4-C5-O6-H16 2°; C4-C5-C7-C8 -111°; C5-C7-C8-Cl9 69°", "energy_above_the_lowest_kj_per_mol": 0.8}